# Bonds broken and formed (calculated, isolated molecules, 298.15 K, bond dissociation enthalpies in kcal/mol, machine-learned potential, ±0.6 kcal/mol)

CC(=O)CC(CC=O)COC(F)(F)F + ClCl → Cl + CC(=O)CC(COC(F)(F)F)C(Cl)C=O: ΔH -27.5 kcal/mol
  broken: H-C in CC(=O)CC(CC=O)COC(F)(F)F 91.5, Cl-Cl in ClCl 57.8
  formed: H-Cl in Cl 103.0, C-Cl in CC(=O)CC(COC(F)(F)F)C(Cl)C=O 73.8